**Reaction energies (calculated, gas phase, 298.15 K, from a machine-learned potential, ±0.02 eV)**

| reaction | type | heat of reaction (eV) |
| --- | --- | --- |
| O=[N+]([O-])C=CCF + O = O=[N+]([O-])CC(O)CF | addition of water to the C=C bond | -0.567 |
| O=[N+]([O-])C=CCF + O = O=[N+]([O-])C(O)CCF | addition of water to the C=C bond | -0.689 |
| O=[N+]([O-])C=CCF + ClCl = O=[N+]([O-])C=CC(F)Cl + Cl | chlorination of a saturated carbon | -1.217 |
| O=[N+]([O-])C=CCF + [H][H] = O=[N+]([O-])CCCF | hydrogenation of the C=C bond | -1.386 |
| O=[N+]([O-])C=CCF + Br = O=[N+]([O-])C(Br)CCF | addition of hydrogen bromide to the C=C bond | -0.609 |
| O=[N+]([O-])C=CCF + C = C=C[N+](=O)[O-] + CCF | exchange of groups with methane | 0.121 |
| O=[N+]([O-])C=CCF + C = CC=C[N+](=O)[O-] + CF | exchange of groups with methane | 0.119 |
| O=[N+]([O-])C=CCF + BrBr = O=[N+]([O-])C(Br)C(Br)CF | addition of bromine to the C=C bond | -0.953 |
| NCN1CCN(N)CC1 + ClCl = NCN1CCN(N)CC1Cl + Cl | chlorination of a saturated carbon | -1.490 |
| NCN1CCN(N)CC1 + ClCl = NC(Cl)N1CCN(N)CC1 + Cl | chlorination of a saturated carbon | -1.565 |